## Geometry, computed (gas phase, Å, at the energy minimum)

26
C8H13NO3S
C 1.83 0.03 -0.22
H 0.83 -2.21 2.94
H -2.87 -0.82 -3.26
H 0.79 2.43 0.20
N -0.63 0.13 -0.56
H 2.26 0.76 -0.91
H 0.34 2.27 1.89
O 0.63 -1.34 -1.75
C 1.62 0.68 1.13
C 1.08 -1.60 2.09
H -1.85 0.64 -3.12
O -3.09 0.30 -0.67
C 0.50 1.71 0.97
C 1.29 -0.29 2.23
H 1.16 -2.10 1.14
C -1.94 -0.41 -2.88
H 1.19 0.15 3.22
C -0.80 1.04 0.60
H -1.08 -0.99 -3.22
H 2.54 1.21 1.41
S -2.06 -0.58 -1.13
H -1.18 0.47 1.44
C 0.57 -0.48 -0.90
H 2.52 -0.81 -0.19
H -1.55 1.77 0.32
O -2.09 -1.95 -0.78
SMILES: C=C[C@@H]1CCN(S(C)(=O)=O)C(=O)C1

21
C7H11NOS
H -0.96 -2.08 0.09
C -0.07 -1.48 0.27
H 0.83 1.34 2.01
O 0.26 -1.73 -2.08
H 0.45 1.90 -0.30
C -1.53 0.48 0.94
H 0.69 -2.15 0.68
C -2.31 0.35 -0.13
S 1.69 0.68 -2.67
H -3.16 1.01 -0.28
C 0.94 0.53 1.29
H -2.14 -0.40 -0.89
H -0.46 -0.78 2.25
H 2.17 1.60 -0.11
H 1.79 -0.07 1.59
N 1.15 0.12 -1.13
C -0.32 -0.35 1.26
H 1.10 -0.35 -3.31
C 1.19 1.14 -0.08
C 0.44 -1.04 -1.08
H -1.76 1.26 1.66
SMILES: C=C[C@@H]1CCN(S)C(=O)C1

30
C13H15NO
H 2.79 1.61 2.57
O -1.58 1.61 0.66
H 0.99 1.85 2.21
C -0.51 0.21 -1.45
H 0.10 -1.32 3.60
H -0.79 1.23 -5.18
C -0.97 0.58 0.90
C 0.56 -1.27 0.20
H -0.61 -2.46 1.55
H -0.94 0.94 2.97
C 0.51 0.53 -3.61
C 1.80 1.18 2.49
C -0.90 0.07 2.32
N -0.41 -0.20 -0.09
H -1.82 -0.49 2.49
H 2.45 -0.73 3.00
C -1.74 0.61 -1.98
C -0.71 0.94 -4.14
C 0.28 -0.84 2.64
C 0.61 0.17 -2.27
C 1.60 -0.11 2.73
H 1.57 -0.13 -1.88
H -2.60 0.64 -1.34
H 1.39 0.50 -4.24
H -2.78 1.28 -3.71
H 1.57 -0.86 0.17
H 0.47 -2.01 -0.59
C -1.83 0.97 -3.31
H 1.14 -2.62 1.74
C 0.33 -1.91 1.55
SMILES: C=C[C@@H]1CCN(c2ccccc2)C(=O)C1